Computed enthalpies of isomers (isolated molecules, 298.15 K)

C6H5N3O2 (±0.5 kcal/mol)

isomer: relative enthalpy (kcal/mol)
- NC(=O)c1ncc(C=O)cn1: 0.0
- COC(=O)n1cc(C#N)cn1: 17.1

C19H27N3OS (±0.3 kcal/mol)

- O=C[C@@H]1CCC[C@]2(Cc3ncnc4c3CCCS4)NCCCC[C@@H]12: 2.2
- O=C[C@@H]1CCC[C@@]2(Cc3ncnc4c3CCCS4)NCCCC[C@@H]12: 3.2
- O=C[C@@H]1CCC[C@]2(Cc3ncnc4c3CCCS4)NCCCC[C@H]12: 0.0
- O=C[C@@H]1CCC[C@@]2(Cc3ncnc4c3CCCS4)NCCCC[C@H]12: 2.3

C7H10O5 (±0.2 kcal/mol)

- COC(=O)CC(=O)/C=C(\O)OC: 0.0
- COC(=O)CC(=O)/C=C(/O)OC: 15.0

C7H7NO (±0.4 kcal/mol)

- C=Cc1ncccc1O: 16.4
- c1ccc([C@@H]2CO2)nc1: 31.8
- CC#Cc1ccc(O)[nH]1: 42.5
- CC(=O)c1cccnc1 (3-acetylpyridine): 4.0
- Cc1ccc(CC#N)o1: 18.1
- c1cncc([C@@H]2CO2)c1: 33.9
- C=Cc1ccc(C=O)[nH]1: 15.8
- C#Cc1ccc(CN)o1: 56.9
- C#Cc1ccc(CO)[nH]1: 46.9
- Nc1ccc(C=O)cc1: 0.0
- Nc1cccc(C=O)c1: 1.3
- C#Cc1ccc(OC)[nH]1: 56.1

C10H15F4N3O (±0.8 kcal/mol)

- C[C@@H]1NC[C@@H]2[C@@H](C(F)(F)F)C[C@](N)(C(N)=O)[C@]12F: 0.0
- CC(=O)[C@@]12C[C@@](NCF)(C(F)(F)F)C[C@@H]1NCN2: 24.1

C7H12S4 (±0.2 kcal/mol)

- C1CS[C@@H]2CSCS[C@@H]2CS1: 2.4
- C1CS[C@@H]2CSCS[C@H]2CS1: 0.0